**Interaction energies (computed, gas phase, molecules kept rigid in the shapes that they have in contact, zero with the same shapes far apart, from a machine-learned potential, ±0.4 kJ/mol)**

**[C-]#[N+]CO and Oc1ccccc1, H···O**

distance (Å)  interaction energy (kJ/mol)
1.58          -19
1.78          -36
1.98          -40
2.18          -38
2.38          -34
2.68          -27
2.98          -21
3.48          -14
3.98          -9
4.98          -4
5.98          -2
7.98          -1

**c1cnc[nH]1 and CC=O, H···O**

distance (Å)  interaction energy (kJ/mol)
1.56          -11
1.76          -26
1.96          -29
2.16          -27
2.36          -24
2.66          -19
2.96          -14
3.46          -9
3.96          -6
4.96          -3
5.96          -2
7.96          -1

**Cl and C=CC=O, Cl···O**

distance (Å)  interaction energy (kJ/mol)
2.70          -8
2.90          -25
3.10          -28
3.30          -26
3.50          -23
3.80          -17
4.10          -12
4.60          -7
5.10          -4
6.10          -2
7.10          -1
9.10          0